**Computed geometry and vibrations (gas phase, Å, at the energy minimum)**

O=[N+]([O-])c1ncccc1CO, C6H6N2O3

17
O=[N+]([O-])c1ncccc1CO
O 1.201 -1.424 2.541
N 1.356 -0.807 1.510
O 2.385 -0.221 1.178
C 0.222 -0.745 0.558
N -0.385 -1.899 0.389
C -1.401 -1.918 -0.476
C -1.829 -0.785 -1.155
C -1.171 0.415 -0.929
C -0.093 0.468 -0.048
C 0.649 1.761 0.184
O 1.772 1.887 -0.661
H -1.883 -2.874 -0.621
H -2.661 -0.844 -1.841
H -1.481 1.319 -1.434
H 0.929 1.858 1.235
H -0.015 2.586 -0.064
H 2.405 1.224 -0.365

Frequencies (harmonic, cm-1): 60, 108, 129, 179, 238, 306, 337, 403, 419, 507, 512, 578, 622, 680, 723, 802, 822, 843, 882, 969, 976, 1008, 1076, 1083, 1124, 1164, 1201, 1239, 1294, 1321, 1385, 1399, 1435, 1459, 1495, 1517, 1603, 1615, 1652, 3044, 3111, 3190, 3196, 3218, 3799
Zero-point energy: 327 kJ/mol
Entropy at 298.15 K (vibrations below 60 cm^-1 counted as 60): 395.6 J/(mol K)
Rotational constants (GHz): 1.491, 1.201, 0.717

OCCc1cccnc1OC(F)(F)F, C8H8F3NO2

22
OCCc1cccnc1OC(F)(F)F
O 1.119 -2.509 1.294
C 1.830 -1.311 1.033
C 1.055 -0.074 1.479
C -0.235 0.074 0.729
C -1.450 -0.363 1.234
C -2.613 -0.239 0.475
C -2.518 0.329 -0.780
N -1.359 0.759 -1.300
C -0.288 0.621 -0.561
O 0.933 1.040 -1.056
C 1.010 1.624 -2.282
F 0.632 0.814 -3.259
F 2.288 1.923 -2.466
F 0.308 2.743 -2.361
H 0.364 -2.543 0.703
H 2.755 -1.384 1.599
H 2.085 -1.229 -0.027
H 1.680 0.806 1.331
H 0.839 -0.166 2.544
H -1.481 -0.797 2.225
H -3.567 -0.572 0.855
H -3.389 0.454 -1.408

Frequencies (harmonic, cm-1): 28, 51, 70, 96, 126, 155, 189, 253, 284, 320, 349, 429, 436, 443, 492, 535, 559, 602, 629, 644, 711, 780, 792, 811, 852, 881, 951, 961, 972, 997, 1044, 1085, 1090, 1132, 1181, 1214, 1238, 1244, 1254, 1271, 1279, 1310, 1334, 1371, 1392, 1418, 1472, 1486, 1495, 1518, 1631, 1651, 3038, 3059, 3112, 3118, 3188, 3194, 3219, 3834
Zero-point energy: 420 kJ/mol
Entropy at 298.15 K (vibrations below 60 cm^-1 counted as 60): 467.4 J/(mol K)
Rotational constants (GHz): 0.962, 0.531, 0.390

OCCc1ncccc1-c1ccc(Cl)cc1, C13H12ClNO

28
OCCc1ncccc1-c1ccc(Cl)cc1
O -1.680 -0.460 -3.724
C -0.368 -0.284 -3.236
C -0.338 0.296 -1.828
C -0.815 -0.671 -0.771
N -1.652 -1.633 -1.184
C -2.077 -2.548 -0.312
C -1.686 -2.566 1.017
C -0.826 -1.570 1.454
C -0.382 -0.594 0.566
C 0.531 0.466 1.052
C 1.704 0.121 1.727
C 2.560 1.097 2.222
C 2.236 2.435 2.043
Cl 3.296 3.657 2.655
C 1.072 2.806 1.382
C 0.228 1.820 0.890
H -2.092 -1.064 -3.093
H 0.127 0.407 -3.916
H 0.187 -1.228 -3.255
H 0.675 0.620 -1.585
H -0.967 1.190 -1.818
H -2.753 -3.297 -0.702
H -2.050 -3.330 1.687
H -0.504 -1.533 2.487
H 1.956 -0.923 1.856
H 3.471 0.828 2.736
H 0.832 3.852 1.261
H -0.685 2.107 0.387

Frequencies (harmonic, cm-1): 40, 45, 55, 80, 141, 152, 187, 217, 254, 288, 306, 351, 408, 416, 455, 478, 494, 552, 565, 602, 638, 645, 671, 734, 748, 768, 816, 826, 844, 852, 890, 958, 966, 971, 985, 998, 1024, 1040, 1075, 1094, 1102, 1120, 1122, 1134, 1198, 1199, 1220, 1241, 1257, 1294, 1300, 1324, 1331, 1376, 1400, 1423, 1455, 1466, 1475, 1488, 1513, 1536, 1606, 1620, 1633, 1648, 3006, 3035, 3086, 3098, 3178, 3183, 3185, 3194, 3213, 3214, 3214, 3723
Zero-point energy: 583 kJ/mol
Entropy at 298.15 K (vibrations below 60 cm^-1 counted as 60): 493.4 J/(mol K)
Rotational constants (GHz): 0.949, 0.234, 0.198